Calculated acidities (isolated molecules, 298.15 K, ±1.8 kJ/mol)

**N#CC(CO)CO**

ion formed: atom; deprotonation enthalpy (kJ/mol)
N#CC(C[O-])CO: O; 1444
N#C[C-](CO)CO: C; 1490

**N#CCC(Br)CO**

N#CCC(Br)C[O-]: O; 1477